Enthalpies of homolysis, calculated (gas phase, 298.15 K, some bonds left out, ±2 kJ/mol)

NC1CC2CCCC1C2:

bond	radicals formed	enthalpy of homolysis (kJ/mol)
C-N	[NH2] + [CH]1CC2CCCC1C2	355.2
N-H	[NH]C1CC2CCCC1C2 + [H]	417.1
C-H	N[C]1CC2CCCC1C2 + [H]	378.8
C-H	NC1[CH]C2CCCC1C2 + [H]	414.2
C-H	NC1C[C]2CCCC1C2 + [H]	429.2
C-H	NC1CC2[CH]CCC1C2 + [H]	414.8
C-H	NC1CC2C[CH]CC1C2 + [H]	407.2
C-H	NC1CC2CC[CH]C1C2 + [H]	413.8
C-H	NC1CC2CCC[C]1C2 + [H]	431.1
C-H	NC1CC2[CH]C1CCC2 + [H]	424.3

O=C(C=CO)CBr:

bond	radicals formed	enthalpy of homolysis (kJ/mol)
C-C	O=[C]CBr + [CH]=CO	446.3
C-O	[CH]=CC(=O)CBr + [OH]	500.9
C-C	O=[C]C=CO + [CH2]Br	356.3
C-Br	[CH2]C(=O)C=CO + [Br]	258.9
C-H	O=C([C]=CO)CBr + [H]	488.9
O-H	[O]C=CC(=O)CBr + [H]	395.5
C-H	O=C([CH]Br)C=CO + [H]	380.7

NCc1cc(N)oc1O:

bond	radicals formed	enthalpy of homolysis (kJ/mol)
C-N	[NH2] + [CH2]c1cc(N)oc1O	320.0
C-C	[CH2]N + Nc1c[c]c(O)o1	438.0
C-N	NCc1c[c]oc1O + [NH2]	460.2
C-O	NCc1[c]oc(N)c1 + [OH]	507.0
N-H	[NH]Cc1cc(N)oc1O + [H]	418.2
C-H	N[CH]c1cc(N)oc1O + [H]	353.0
C-H	NCc1[c]c(N)oc1O + [H]	474.5
N-H	[NH]c1cc(CN)c(O)o1 + [H]	303.8
O-H	NCc1cc(N)oc1[O] + [H]	254.7

CC(=O)CC=CC(N)=O:

bond	radicals formed	enthalpy of homolysis (kJ/mol)
C-C	[CH3] + NC(=O)C=CC[C]=O	358.3
C-C	C[C]=O + [CH2]C=CC(N)=O	279.8
C-C	[CH2]C(C)=O + [CH]=CC(N)=O	399.7
C-C	[CH]=CCC(C)=O + N[C]=O	417.6
C-N	CC(=O)CC=C[C]=O + [NH2]	411.3
C-H	[CH2]C(=O)CC=CC(N)=O + [H]	404.4
C-H	CC(=O)[CH]C=CC(N)=O + [H]	338.0
C-H	CC(=O)C[C]=CC(N)=O + [H]	450.9
C-H	CC(=O)CC=[C]C(N)=O + [H]	459.1
N-H	CC(=O)CC=CC([NH])=O + [H]	467.2

N#CCC=CC[SiH3]:

bond	radicals formed	enthalpy of homolysis (kJ/mol)
C-C	[C]#N + [CH2]C=CC[SiH3]	440.1
C-C	[CH2]C#N + [CH]=CC[SiH3]	395.3
C-C	[CH]=CCC#N + [CH2][SiH3]	420.3
C-Si	[CH2]C=CCC#N + [SiH3]	304.1
C-H	N#C[CH]C=CC[SiH3] + [H]	335.8
C-H	N#CC[C]=CC[SiH3] + [H]	463.3
C-H	N#CCC=[C]C[SiH3] + [H]	452.0
C-H	N#CCC=C[CH][SiH3] + [H]	362.4
Si-H	N#CCC=CC[SiH2] + [H]	386.0

O=Cc1cc(S)n[nH]1:

bond	radicals formed	enthalpy of homolysis (kJ/mol)
C-C	[CH]=O + Sc1c[c][nH]n1	443.5
C-S	O=Cc1c[c]n[nH]1 + [SH]	386.7
C-H	O=[C]c1cc(S)n[nH]1 + [H]	386.6
C-H	O=Cc1[c]c(S)n[nH]1 + [H]	508.4
S-H	O=Cc1cc([S])n[nH]1 + [H]	340.6
N-H	O=CC1=CC(S)=N[N]1 + [H]	418.8

C=CC(C1CC1)S(C)=O:

bond	radicals formed	enthalpy of homolysis (kJ/mol)
C-C	[CH]=C + CS(=O)[CH]C1CC1	406.0
C-C	C=C[CH]S(C)=O + [CH]1CC1	354.4
C-S	C=C[CH]C1CC1 + C[S]=O	161.0
C-S	C=CC([S]=O)C1CC1 + [CH3]	230.0
C-H	[CH]=CC(C1CC1)S(C)=O + [H]	464.0
C-H	C=[C]C(C1CC1)S(C)=O + [H]	449.9
C-H	C=C[C](C1CC1)S(C)=O + [H]	350.0
C-H	C=CC([C]1CC1)S(C)=O + [H]	446.3
C-H	C=CC(C1[CH]C1)S(C)=O + [H]	456.5
C-H	[CH2]S(=O)C(C=C)C1CC1 + [H]	424.4

CCNC1(C#N)CC1S:

bond	radicals formed	enthalpy of homolysis (kJ/mol)
C-C	[CH3] + [CH2]NC1(C#N)CC1S	359.3
C-N	[CH2]C + N#CC1([NH])CC1S	337.8
C-N	CC[NH] + N#C[C]1CC1S	368.3
C-C	CCN[C]1CC1S + [C]#N	499.3
C-S	CCNC1(C#N)[CH]C1 + [SH]	350.7
C-H	[CH2]CNC1(C#N)CC1S + [H]	426.4
C-H	C[CH]NC1(C#N)CC1S + [H]	393.1
N-H	CC[N]C1(C#N)CC1S + [H]	390.7
C-H	CCNC1(C#N)[CH]C1S + [H]	457.7
C-H	CCNC1(C#N)C[C]1S + [H]	424.1
S-H	CCNC1(C#N)CC1[S] + [H]	354.3